Conformers, computed (isolated molecules, atoms numbered as in the SMILES, hydrogens last, from a machine-learned potential, ±0.004 eV)

C#C[C@H](F)N(C)c1c(N)cccc1SCC(=O)O

conformer: shape | energy above the lowest (eV)
1: C2-C3-N5-C6 49°; C3-N5-C7-C8 -89°; C7-C8-N9-H24 34°; C12-C13-S14-C15 40°; C13-S14-C15-C16 60° | 0.000
2: C2-C3-N5-C6 -175°; C3-N5-C7-C8 67°; C7-C8-N9-H24 -27°; C12-C13-S14-C15 -108°; C13-S14-C15-C16 65° | 0.038
3: C2-C3-N5-C6 -175°; C3-N5-C7-C8 63°; C7-C8-N9-H24 -162°; C12-C13-S14-C15 -124°; C13-S14-C15-C16 -108° | 0.052
4: C2-C3-N5-C6 47°; C3-N5-C7-C8 -90°; C7-C8-N9-H24 165°; C12-C13-S14-C15 -123°; C13-S14-C15-C16 -121° | 0.075
5: C2-C3-N5-C6 -169°; C3-N5-C7-C8 84°; C7-C8-N9-H24 -163°; C12-C13-S14-C15 83°; C13-S14-C15-C16 -73° | 0.107

C#C[C@H](F)O[C@H]1CNC[C@H]1C#CC

1: C2-C3-O5-C6 58°; C3-O5-C6-C7 90° | 0.000
2: C2-C3-O5-C6 -167°; C3-O5-C6-C7 83° | 0.023
3: C2-C3-O5-C6 -154°; C3-O5-C6-C7 -46° | 0.039
4: C2-C3-O5-C6 -79°; C3-O5-C6-C7 156° | 0.057
5: C2-C3-O5-C6 -149°; C3-O5-C6-C7 -54° | 0.061

C#C[C@H](F)O[C@H]1CNC[C@@H]1C#CC

1: C2-C3-O5-C6 50°; C3-O5-C6-C7 147° | 0.000
2: C2-C3-O5-C6 -168°; C3-O5-C6-C7 157° | 0.024
3: C2-C3-O5-C6 -165°; C3-O5-C6-C7 86° | 0.033
4: C2-C3-O5-C6 -167°; C3-O5-C6-C7 85° | 0.033

C#C[C@H](F)O[C@@H]1CNC[C@H]1C#CC

1: C2-C3-O5-C6 -167°; C3-O5-C6-C7 -168° | 0.000
2: C2-C3-O5-C6 -166°; C3-O5-C6-C7 -168° | 0.001
3: C2-C3-O5-C6 54°; C3-O5-C6-C7 -157° | 0.011
4: C2-C3-O5-C6 -168°; C3-O5-C6-C7 -163° | 0.012
5: C2-C3-O5-C6 51°; C3-O5-C6-C7 -107° | 0.022

C#C[C@H](F)c1ncc(N(CC)Cc2ccc(C)cc2)[nH]1

1: C2-C3-C5-N6 -140°; C7-C8-N9-C10 -25°; C8-N9-C10-C11 -67°; C8-N9-C12-C13 62°; N9-C12-C13-C14 -115° | 0.000
2: C2-C3-C5-N6 -149°; C7-C8-N9-C10 26°; C8-N9-C10-C11 67°; C8-N9-C12-C13 -57°; N9-C12-C13-C14 104° | 0.014
3: C2-C3-C5-N6 -152°; C7-C8-N9-C10 24°; C8-N9-C10-C11 67°; C8-N9-C12-C13 -58°; N9-C12-C13-C14 -68° | 0.016
4: C2-C3-C5-N6 -144°; C7-C8-N9-C10 -11°; C8-N9-C10-C11 -74°; C8-N9-C12-C13 -72°; N9-C12-C13-C14 137° | 0.026
5: C2-C3-C5-N6 -132°; C7-C8-N9-C10 -10°; C8-N9-C10-C11 -165°; C8-N9-C12-C13 -69°; N9-C12-C13-C14 -103° | 0.078

C#C[C@H](N(C[N+](=O)[O-])[C@]1(C)N[C@H]1C(=C)SC)P(C)C

1: C2-C3-N4-C5 -60°; C3-N4-C5-N6 -109°; N4-C5-N6-O7 -16°; C3-N4-C9-C10 -80°; N11-C12-C13-C14 -14°; hydrogen bond N11-H···O7 2.29 Å | 0.000
2: C2-C3-N4-C5 -57°; C3-N4-C5-N6 -111°; N4-C5-N6-O7 12°; C3-N4-C9-C10 -62°; N11-C12-C13-C14 -28° | 0.007
3: C2-C3-N4-C5 124°; C3-N4-C5-N6 -71°; N4-C5-N6-O7 21°; C3-N4-C9-C10 89°; N11-C12-C13-C14 -15° | 0.083
4: C2-C3-N4-C5 -171°; C3-N4-C5-N6 -65°; N4-C5-N6-O7 -166°; C3-N4-C9-C10 57°; N11-C12-C13-C14 -13° | 0.133
5: C2-C3-N4-C5 81°; C3-N4-C5-N6 94°; N4-C5-N6-O7 6°; C3-N4-C9-C10 -101°; N11-C12-C13-C14 150° | 0.144